Computed positions (Å), relaxed molecules. Atoms in the order of the SMILES, hydrogens last

C=C[SiH2]CCC#N

Bonds of each atom but hydrogen, with their lengths:
C1: C2 1.339, H8 1.083, H9 1.084
C2: C1 1.339, Si3 1.855, H10 1.087
Si3: C2 1.855, C4 1.878, H11 1.480, H12 1.476
C4: Si3 1.878, C5 1.534, H13 1.091, H14 1.092
C5: C4 1.534, C6 1.463, H15 1.090, H16 1.091
C6: C5 1.463, N7 1.156
N7: C6 1.156

{"atoms": ["C", "C", "Si", "C", "C", "C", "N", "H", "H", "H", "H", "H", "H", "H", "H", "H"],
 "positions": [[-2.559, -0.949, 0.014], [-1.914, 0.222, -0.053], [-0.496, 0.518, -1.211], [1.087, 0.799, -0.241], [1.453, -0.4, 0.643], [2.666, -0.159, 1.425], [3.625, 0.059, 2.033], [-2.293, -1.778, -0.63], [-3.377, -1.117, 0.705], [-2.236, 1.014, 0.618], [-0.346, -0.686, -2.059], [-0.741, 1.699, -2.062], [1.903, 1.011, -0.933], [0.969, 1.689, 0.38], [1.614, -1.292, 0.037], [0.642, -0.631, 1.336]]}

CO/C=C(\B(O)O)C1CC1

Bonds of each atom but hydrogen, with their lengths:
C1: O2 1.418, H11 1.085, H12 1.090, H13 1.092
O2: C1 1.418, C3 1.368
C3: O2 1.368, C4 1.339, H14 1.085
C4: C3 1.339, B5 1.564, C8 1.490
B5: C4 1.564, O6 1.365, O7 1.362
O6: B5 1.365, H15 0.959
O7: B5 1.362, H16 0.963
C8: C4 1.490, C9 1.503, C10 1.504, H17 1.083
C9: C8 1.503, C10 1.506, H18 1.078, H19 1.080
C10: C8 1.504, C9 1.506, H20 1.080, H21 1.079

C3=C4 E: O2 and C8 on opposite sides

{"atoms": ["C", "O", "C", "C", "B", "O", "O", "C", "C", "C", "H", "H", "H", "H", "H", "H", "H", "H", "H", "H", "H"],
 "positions": [[3.244, 0.239, -0.06], [2.009, -0.057, -0.691], [0.948, -0.154, 0.167], [-0.308, -0.335, -0.26], [-0.657, -0.471, -1.779], [-1.961, -0.696, -2.113], [0.266, -0.386, -2.777], [-1.41, -0.435, 0.738], [-1.341, 0.226, 2.086], [-2.268, 0.765, 1.029], [4.0, 0.25, -0.838], [3.205, 1.214, 0.425], [3.491, -0.527, 0.678], [1.212, -0.085, 1.217], [-2.063, -0.772, -3.064], [1.145, -0.234, -2.415], [-1.954, -1.371, 0.707], [-1.775, -0.294, 2.925], [-0.471, 0.82, 2.326], [-1.984, 1.691, 0.551], [-3.33, 0.615, 1.149]]}